## Reaction enthalpies from bond strengths (computed, gas phase, 298.15 K, bond dissociation enthalpies in kJ/mol, from a machine-learned potential, ±2 kJ/mol)

C=CCC(=O)Nc1ccccc1 + F -> O=C(CF)Nc1ccccc1 + C=C: ΔH 61.7 kJ/mol
  broken: C-C in C=CCC(=O)Nc1ccccc1 406.7, F-H in F 570.3
  formed: C-F in O=C(CF)Nc1ccccc1 453.2, C-H in C=C 462.1